A relaxed molecule: computed positions (bohr); atoms in the order of the SMILES, hydrogens last

16
C4H10OS
C -0.342 -2.358 -3.498
C -0.365 -2.030 -0.642
C 0.086 0.686 0.154
O 2.491 1.410 -0.764
C -0.049 0.963 3.012
S 0.668 4.141 4.083
H 1.482 -1.811 -4.270
H -0.713 -4.313 -4.018
H -1.785 -1.179 -4.380
H -2.179 -2.640 0.130
H 1.097 -3.202 0.223
H -1.379 1.889 -0.695
H 2.871 3.032 -0.030
H 1.387 -0.228 3.885
H -1.893 0.394 3.722
H -1.377 5.248 3.090

Bonds of each atom but hydrogen, with their lengths:
C1: C2 2.875, H7 2.055, H8 2.057, H9 2.062
C2: C1 2.875, C3 2.866, H10 2.064, H11 2.064
C3: C2 2.866, O4 2.674, C5 2.875, H12 2.077
O4: C3 2.674, H13 1.820
C5: C3 2.875, S6 3.429, H14 2.060, H15 2.056
S6: C5 3.429, H16 2.529

C3 [C@H]: H12, O4, C5 anticlockwise seen from C2

SMILES: CC[C@H](O)CS